Geometry and vibrations (computed, isolated molecules, Å, at the energy minimum):

CCO[C@H]1C[C@H]2[C@@H](CCN[C@H](Cn3cnnn3)[C@H]2P(C)C)CN1, C15H29N6OP

Vibrational wavenumbers, cm⁻¹: 20, 24, 32, 37, 52, 58, 69, 90, 111, 127, 141, 154, 194, 208, 217, 227, 231, 249, 262, 274, 281, 290, 292, 316, 333, 348, 358, 402, 415, 437, 502, 522, 537, 558, 572, 635, 678, 690, 720, 724, 731, 736, 750, 780, 789, 809, 820, 823, 830, 860, 872, 884, 899, 910, 926, 936, 961, 966, 980, 984, 1004, 1010, 1025, 1038, 1051, 1065, 1093, 1102, 1110, 1118, 1124, 1144, 1148, 1156, 1161, 1180, 1190, 1197, 1207, 1220, 1240, 1250, 1275, 1280, 1291, 1300, 1303, 1310, 1325, 1326, 1328, 1330, 1341, 1343, 1361, 1371, 1379, 1386, 1394, 1402, 1404, 1416, 1419, 1427, 1434, 1465, 1465, 1470, 1476, 1478, 1480, 1484, 1488, 1490, 1493, 1494, 1508, 1509, 1520, 1529, 1539, 2978, 2983, 2991, 2996, 2996, 3017, 3021, 3023, 3026, 3036, 3042, 3047, 3051, 3071, 3078, 3085, 3087, 3089, 3091, 3104, 3106, 3127, 3131, 3133, 3135, 3153, 3285, 3533, 3536
Zero-point energy: 285.1 kcal/mol
Entropy at 298.15 K (vibrations below 60 cm^-1 counted as 60): 676.4 J/(mol K)
Rotational constants (GHz): 0.276, 0.177, 0.132

52
CCO[C@H]1C[C@H]2[C@@H](CCN[C@H](Cn3cnnn3)[C@H]2P(C)C)CN1 C15H29N6OP
C 3.2234 -2.6311 2.8606
C 1.7662 -2.5088 3.2328
O 1.2196 -1.4272 2.4921
C -0.1275 -1.1546 2.8012
C -0.4809 0.1304 2.0641
C -0.4946 -0.0997 0.5531
C -1.5277 -1.1891 0.2353
C -1.7215 -1.4969 -1.2576
C -0.5556 -1.1659 -2.1810
N -0.5193 0.2555 -2.5372
C 0.1008 1.1646 -1.5918
C 1.6113 0.9279 -1.3845
N 2.3360 1.1424 -2.6233
C 2.8355 2.2636 -3.1593
N 3.3302 1.9949 -4.3463
N 3.1129 0.6688 -4.5340
N 2.5163 0.1487 -3.5116
C -0.6347 1.2148 -0.2447
P -2.4165 1.7613 -0.4673
C -2.1957 3.1773 -1.6166
C -2.6307 2.7521 1.0728
C -1.1194 -2.4538 0.9966
N -0.9654 -2.2836 2.4385
H 3.3268 -2.8309 1.7954
H 3.6854 -3.4495 3.4108
H 3.7570 -1.7113 3.0922
H 1.6516 -2.3047 4.3038
H 1.2187 -3.4253 3.0091
H -0.2345 -1.0133 3.8837
H 0.2442 0.9023 2.3308
H -1.4637 0.4607 2.4072
H 0.4860 -0.5226 0.3218
H -2.4939 -0.8600 0.6358
H -2.5891 -0.9555 -1.6347
H -1.9415 -2.5637 -1.3580
H -0.6951 -1.7058 -3.1166
H 0.3924 -1.5275 -1.7611
H -0.0639 0.3530 -3.4352
H 0.0306 2.1589 -2.0403
H 1.8404 -0.0845 -1.0666
H 2.0076 1.6202 -0.6422
H 2.8329 3.2209 -2.6708
H -0.1402 2.0051 0.3354
H -2.0219 2.8163 -2.6282
H -1.3838 3.8439 -1.3162
H -3.1252 3.7466 -1.6172
H -2.7452 2.1059 1.9404
H -3.5467 3.3352 0.9749
H -1.7971 3.4356 1.2465
H -1.8561 -3.2406 0.8316
H -0.1683 -2.8170 0.5956
H -1.8699 -2.1842 2.8802

CCO[C@H]1C[C@H]2[C@H](N(C)C)C[C@]2(NCc2ccnnc2)CN1, C16H27N5O

Vibrational wavenumbers, cm⁻¹: 25, 28, 47, 54, 59, 78, 80, 103, 133, 152, 178, 197, 244, 250, 258, 263, 267, 274, 300, 306, 330, 334, 361, 382, 397, 425, 440, 456, 469, 506, 518, 563, 589, 609, 623, 677, 695, 744, 766, 802, 818, 829, 831, 856, 880, 886, 894, 921, 944, 954, 978, 1000, 1004, 1011, 1017, 1030, 1036, 1057, 1068, 1071, 1091, 1100, 1106, 1116, 1122, 1128, 1137, 1142, 1155, 1168, 1176, 1189, 1192, 1197, 1210, 1222, 1238, 1247, 1252, 1284, 1288, 1292, 1307, 1311, 1312, 1318, 1324, 1328, 1357, 1373, 1388, 1401, 1408, 1417, 1430, 1439, 1441, 1470, 1474, 1478, 1486, 1490, 1492, 1492, 1500, 1501, 1505, 1508, 1509, 1517, 1523, 1533, 1598, 1633, 2935, 2940, 2973, 2975, 2977, 2988, 3008, 3018, 3048, 3056, 3059, 3064, 3064, 3071, 3078, 3078, 3113, 3124, 3126, 3128, 3135, 3141, 3165, 3187, 3210, 3512, 3535
Zero-point energy: 270.3 kcal/mol
Entropy at 298.15 K (vibrations below 60 cm^-1 counted as 60): 633.4 J/(mol K)
Rotational constants (GHz): 0.396, 0.172, 0.140

49
CCO[C@H]1C[C@H]2[C@H](N(C)C)C[C@]2(NCc2ccnnc2)CN1 C16H27N5O
C 0.1290 4.5952 -3.3898
C 0.1308 3.2746 -2.6592
O -1.2146 2.8135 -2.6057
C -1.4689 1.7781 -1.6917
C -0.5548 0.5509 -1.8383
C -1.0019 -0.3639 -0.7244
C -0.4646 -1.6781 -0.1280
N -1.0379 -2.9099 -0.6189
C -0.6357 -3.1326 -1.9962
C -0.6127 -4.0209 0.2155
C -0.9898 -1.1493 1.2372
C -0.8334 0.2751 0.6614
N 0.5459 0.7371 0.8604
C 0.9254 0.8810 2.2618
C 1.7467 -0.2784 2.7695
C 2.5760 -1.0215 1.9567
C 3.2978 -2.0531 2.5510
N 3.2335 -2.3619 3.8444
N 2.4351 -1.6463 4.6365
C 1.7261 -0.6487 4.1161
C -1.8081 1.4352 0.7619
N -1.4038 2.3367 -0.3322
H -0.4481 5.3363 -2.8406
H -0.3121 4.4789 -4.3779
H 1.1482 4.9616 -3.5060
H 0.7503 2.5476 -3.1909
H 0.5256 3.3893 -1.6473
H -2.4908 1.4578 -1.9348
H 0.4927 0.8244 -1.7151
H -0.6912 0.1340 -2.8370
H -2.0761 -0.5501 -0.8434
H 0.6346 -1.7059 -0.1311
H -1.0798 -4.0573 -2.3609
H 0.4582 -3.2071 -2.1040
H -0.9870 -2.3128 -2.6204
H -1.0707 -4.9415 -0.1420
H -0.9310 -3.8544 1.2433
H 0.4811 -4.1511 0.2097
H -0.4461 -1.4040 2.1432
H -2.0408 -1.4179 1.3430
H 0.6060 1.6443 0.4145
H 1.5304 1.7846 2.3628
H 0.0605 1.0155 2.9232
H 2.6457 -0.8142 0.8988
H 3.9640 -2.6764 1.9701
H 1.0961 -0.1239 4.8247
H -2.8366 1.0658 0.6585
H -1.7326 1.9889 1.6999
H -1.9707 3.1747 -0.3283

CCO[C@H]1C[C@H]2[C@H](N(C)C)C[C@@]2(NCc2ccnnc2)CN1, C16H27N5O

Vibrational wavenumbers, cm⁻¹: 17, 30, 41, 50, 64, 72, 90, 101, 132, 144, 154, 197, 211, 237, 248, 251, 257, 274, 276, 309, 333, 358, 378, 387, 402, 430, 443, 454, 487, 504, 527, 564, 591, 599, 616, 677, 694, 750, 765, 768, 796, 817, 826, 829, 853, 869, 901, 911, 949, 958, 965, 992, 999, 1009, 1021, 1031, 1046, 1063, 1067, 1071, 1078, 1083, 1102, 1108, 1124, 1131, 1133, 1141, 1148, 1170, 1174, 1178, 1191, 1200, 1209, 1227, 1235, 1250, 1260, 1264, 1295, 1300, 1302, 1307, 1311, 1316, 1337, 1352, 1360, 1367, 1376, 1388, 1405, 1418, 1426, 1438, 1442, 1467, 1472, 1480, 1484, 1489, 1491, 1492, 1496, 1502, 1504, 1506, 1510, 1516, 1519, 1537, 1600, 1634, 2929, 2945, 2950, 2980, 2984, 3017, 3038, 3047, 3048, 3059, 3061, 3069, 3081, 3082, 3092, 3098, 3113, 3118, 3126, 3128, 3129, 3132, 3174, 3185, 3203, 3517, 3549
Zero-point energy: 270.1 kcal/mol
Entropy at 298.15 K (vibrations below 60 cm^-1 counted as 60): 635.8 J/(mol K)
Rotational constants (GHz): 0.346, 0.206, 0.163

49
CCO[C@H]1C[C@H]2[C@H](N(C)C)C[C@@]2(NCc2ccnnc2)CN1 C16H27N5O
C 1.3831 5.3395 -2.0382
C 1.6109 4.1574 -1.1282
O 0.6060 3.1957 -1.3985
C 0.6998 2.0493 -0.5814
C -0.5635 1.2460 -0.8651
C -0.4599 -0.1812 -0.3519
C -1.3145 -1.2231 -1.1159
N -2.0915 -2.0985 -0.2562
C -3.1254 -1.3441 0.4362
C -2.7108 -3.1540 -1.0419
C -0.0239 -1.8773 -1.6695
C 0.8374 -0.8920 -0.8314
N 1.6714 -1.4471 0.2318
C 1.0049 -2.2960 1.2161
C 0.5604 -1.5301 2.4356
C 1.2802 -0.4858 2.9764
C 0.7610 0.1296 4.1117
N -0.3822 -0.2246 4.6959
N -1.0841 -1.2323 4.1775
C -0.6272 -1.8559 3.0947
C 1.7114 0.0841 -1.6101
N 1.9226 1.3019 -0.8428
H 1.4507 5.0330 -3.0802
H 0.3973 5.7685 -1.8691
H 2.1333 6.1074 -1.8534
H 2.5953 3.7155 -1.2935
H 1.5484 4.4611 -0.0754
H 0.7275 2.3669 0.4689
H -0.7064 1.2440 -1.9477
H -1.4253 1.7585 -0.4383
H -0.6059 -0.2188 0.7254
H -1.9527 -0.7676 -1.8904
H -2.6806 -0.5664 1.0537
H -3.8293 -0.8720 -0.2663
H -3.6870 -2.0122 1.0872
H -3.4200 -2.7526 -1.7821
H -3.2512 -3.8298 -0.3810
H -1.9513 -3.7248 -1.5724
H 0.0891 -2.9241 -1.3916
H 0.1130 -1.7797 -2.7460
H 2.4218 -1.9695 -0.2022
H 1.7203 -3.0540 1.5408
H 0.1358 -2.8218 0.8087
H 2.2033 -0.1515 2.5242
H 1.2752 0.9538 4.5869
H -1.2613 -2.6501 2.7200
H 2.6798 -0.3674 -1.8381
H 1.2489 0.3413 -2.5628
H 2.3650 1.0512 0.0302

CCO[C@H]1C[C@H]2[C@@H](N(C)C)C[C@]2(NCc2ccnnc2)CN1, C16H27N5O

Vibrational wavenumbers, cm⁻¹: 23, 33, 39, 49, 61, 84, 92, 97, 124, 159, 177, 200, 224, 241, 244, 253, 261, 270, 292, 317, 342, 350, 378, 384, 401, 431, 448, 468, 477, 510, 515, 549, 592, 617, 634, 677, 723, 763, 771, 794, 817, 822, 834, 854, 863, 874, 907, 912, 943, 960, 966, 983, 992, 999, 1009, 1028, 1052, 1064, 1069, 1074, 1078, 1089, 1110, 1120, 1124, 1128, 1138, 1152, 1166, 1170, 1179, 1182, 1188, 1192, 1204, 1226, 1244, 1248, 1260, 1272, 1284, 1289, 1300, 1307, 1311, 1315, 1338, 1355, 1370, 1376, 1385, 1391, 1407, 1413, 1430, 1439, 1442, 1471, 1475, 1477, 1484, 1485, 1492, 1493, 1495, 1502, 1505, 1510, 1510, 1520, 1538, 1545, 1600, 1635, 2942, 2945, 2950, 2954, 2974, 2995, 3000, 3037, 3047, 3051, 3057, 3061, 3078, 3088, 3089, 3092, 3113, 3122, 3127, 3133, 3137, 3152, 3175, 3186, 3194, 3473, 3505
Zero-point energy: 270.4 kcal/mol
Entropy at 298.15 K (vibrations below 60 cm^-1 counted as 60): 632.1 J/(mol K)
Rotational constants (GHz): 0.307, 0.226, 0.149

49
CCO[C@H]1C[C@H]2[C@@H](N(C)C)C[C@]2(NCc2ccnnc2)CN1 C16H27N5O
C -0.3137 0.1134 5.3806
C 0.1665 0.8518 4.1561
O 0.4164 -0.1124 3.1398
C 0.8723 0.4398 1.9387
C 1.4289 -0.7140 1.0864
C 1.7481 -0.0509 -0.2339
C 2.2438 -0.5142 -1.6288
N 1.7909 -1.8302 -2.0574
C 2.0910 -2.0309 -3.4677
C 2.4638 -2.8621 -1.2790
C 1.3768 0.6605 -2.1941
C 0.5216 0.5839 -0.8949
N -0.5649 -0.3908 -1.0302
C -1.6579 0.0643 -1.8797
C -2.8241 0.6113 -1.0946
C -3.5286 1.7331 -1.4730
C -4.6053 2.1199 -0.6768
N -4.9893 1.4708 0.4174
N -4.3149 0.3803 0.7898
C -3.2787 -0.0274 0.0643
C 0.0622 1.7361 -0.0159
N -0.2103 1.2181 1.3299
H 0.4266 -0.6170 5.7020
H -0.4899 0.8136 6.1960
H -1.2443 -0.4085 5.1662
H -0.5756 1.5714 3.8099
H 1.0946 1.3963 4.3658
H 1.6951 1.1457 2.1331
H 2.3000 -1.1354 1.5904
H 0.6648 -1.4848 0.9888
H 2.4145 0.7903 -0.0089
H 3.3291 -0.4178 -1.7863
H 3.1705 -1.9551 -3.6679
H 1.5769 -1.2915 -4.0766
H 1.7548 -3.0206 -3.7714
H 3.5558 -2.8203 -1.4085
H 2.2367 -2.7456 -0.2234
H 2.1174 -3.8420 -1.6022
H 1.9667 1.5742 -2.2651
H 0.8555 0.4914 -3.1348
H -0.1607 -1.2354 -1.4211
H -1.3409 0.8225 -2.6081
H -2.0196 -0.7890 -2.4577
H -3.2569 2.3060 -2.3501
H -5.1937 2.9949 -0.9165
H -2.7751 -0.9118 0.4318
H 0.8520 2.4890 0.0416
H -0.8407 2.2335 -0.3723
H -1.0087 0.5951 1.2683

CCO[C@H]1C[C@H]2[C@H](OC(=O)[C@]3(OC)CO[C@H](NC=O)C3)C[C@@]2(C)C1, C17H27NO6

Vibrational wavenumbers, cm⁻¹: 15, 26, 29, 44, 54, 60, 72, 78, 86, 108, 133, 137, 162, 178, 187, 192, 208, 227, 234, 252, 269, 276, 289, 314, 318, 339, 356, 370, 395, 425, 437, 457, 470, 500, 519, 554, 572, 614, 637, 647, 695, 707, 789, 797, 804, 825, 831, 858, 880, 884, 894, 913, 921, 942, 964, 970, 973, 988, 1015, 1024, 1036, 1045, 1056, 1067, 1076, 1085, 1104, 1109, 1121, 1140, 1149, 1162, 1171, 1178, 1185, 1189, 1192, 1197, 1200, 1201, 1231, 1241, 1255, 1256, 1264, 1271, 1277, 1291, 1295, 1307, 1312, 1327, 1335, 1341, 1355, 1363, 1381, 1384, 1393, 1402, 1410, 1412, 1425, 1445, 1470, 1480, 1488, 1492, 1492, 1499, 1502, 1507, 1507, 1509, 1513, 1529, 1533, 1552, 1763, 1770, 2959, 2986, 2996, 3010, 3020, 3023, 3024, 3036, 3041, 3050, 3068, 3073, 3074, 3078, 3094, 3095, 3103, 3104, 3112, 3121, 3127, 3130, 3132, 3136, 3149, 3150, 3602
Zero-point energy: 274.0 kcal/mol
Entropy at 298.15 K (vibrations below 60 cm^-1 counted as 60): 698.6 J/(mol K)
Rotational constants (GHz): 0.469, 0.100, 0.088

51
CCO[C@H]1C[C@H]2[C@H](OC(=O)[C@]3(OC)CO[C@H](NC=O)C3)C[C@@]2(C)C1 C17H27NO6
C -3.4165 -5.8938 1.6561
C -3.3624 -4.3871 1.7157
O -2.2011 -3.9602 1.0286
C -2.0035 -2.5686 1.0899
C -0.6528 -2.2100 0.4862
C -0.7459 -0.7030 0.2818
C -0.3553 -0.2012 -1.1162
O 0.0925 1.1687 -1.1037
C 1.3436 1.3458 -0.6868
O 2.0792 0.4455 -0.3522
C 1.7595 2.8173 -0.7353
O 0.7216 3.6737 -0.3424
C 0.3353 3.5123 1.0095
C 2.1578 3.1672 -2.1714
O 3.4523 2.6327 -2.3335
C 4.1527 2.6972 -1.0808
N 4.8113 1.4531 -0.8493
C 6.1401 1.2756 -1.0702
O 6.9244 2.1487 -1.3744
C 3.0920 3.0294 -0.0182
C -1.8298 -0.2286 -1.5382
C -2.2522 -0.4381 -0.0534
C -2.8466 0.7993 0.5866
C -3.0078 -1.7342 0.2775
H -3.4670 -6.2296 0.6223
H -4.2945 -6.2624 2.1847
H -2.5276 -6.3221 2.1143
H -3.3208 -4.0394 2.7551
H -4.2555 -3.9515 1.2557
H -2.0313 -2.2445 2.1408
H -0.5684 -2.7301 -0.4724
H 0.1859 -2.5161 1.1070
H -0.3186 -0.1379 1.1104
H 0.3630 -0.7988 -1.6727
H 1.1488 3.7728 1.6899
H 0.0122 2.4875 1.2137
H -0.5007 4.1842 1.1766
H 2.1409 4.2578 -2.2599
H 1.5044 2.7324 -2.9237
H 4.9300 3.4555 -1.1428
H 4.2253 0.6530 -0.6693
H 6.4485 0.2317 -0.9179
H 3.1509 4.0823 0.2546
H 3.2203 2.4173 0.8693
H -2.1780 0.6874 -2.0120
H -2.0629 -1.0784 -2.1770
H -2.2368 1.6790 0.3767
H -3.8520 0.9871 0.2061
H -2.9121 0.6773 1.6696
H -3.9329 -1.5426 0.8212
H -3.2595 -2.2936 -0.6262